# Reaction thermochemistry (calculated, gas phase, 298.15 K, ±0.6 kcal/mol)

{"reaction": "C#CC(Cl)OCF + hydrogen chloride, Cl -> C#CCOCF + chlorine, ClCl", "delta_h_kcal_per_mol": 27.7}
{"reaction": "acetylene, C#C + CCOCF -> C#CCOCF + methane, C", "delta_h_kcal_per_mol": -3.2}
{"reaction": "C=CCOCF -> C#CCOCF + hydrogen, [H][H]", "delta_h_kcal_per_mol": 42.1}
{"reaction": "C#CCOC(F)Cl + hydrogen chloride, Cl -> C#CCOCF + chlorine, ClCl", "delta_h_kcal_per_mol": 30.3}
{"reaction": "propyne, C#CC + COCF -> C#CCOCF + methane, C", "delta_h_kcal_per_mol": -1.2}
{"reaction": "CNC(=O)CCO[N+](=O)[O-] + water, O -> O=C(O)CCO[N+](=O)[O-] + methylamine, CN", "delta_h_kcal_per_mol": 7.1}
{"reaction": "COC(=O)CCO[N+](=O)[O-] + water, O -> O=C(O)CCO[N+](=O)[O-] + methanol, CO", "delta_h_kcal_per_mol": 5.3}
{"reaction": "O=C(O)CC(Cl)O[N+](=O)[O-] + hydrogen chloride, Cl -> O=C(O)CCO[N+](=O)[O-] + chlorine, ClCl", "delta_h_kcal_per_mol": 28.9}
{"reaction": "O=C(O)CCO + nitric acid, O[N+](=O)[O-] -> O=C(O)CCO[N+](=O)[O-] + water, O", "delta_h_kcal_per_mol": -2.9}
{"reaction": "ethyl nitrate, CCO[N+](=O)[O-] + carbon dioxide, O=C=O -> O=C(O)CCO[N+](=O)[O-]", "delta_h_kcal_per_mol": 8.6}
{"reaction": "O=C(O)C(Cl)CO[N+](=O)[O-] + hydrogen chloride, Cl -> O=C(O)CCO[N+](=O)[O-] + chlorine, ClCl", "delta_h_kcal_per_mol": 23.4}
{"reaction": "acetic acid, CC(=O)O + ethyl nitrate, CCO[N+](=O)[O-] -> O=C(O)CCO[N+](=O)[O-] + methane, C", "delta_h_kcal_per_mol": -0.5}
{"reaction": "propionic acid, CCC(=O)O + methyl nitrate, CO[N+](=O)[O-] -> O=C(O)CCO[N+](=O)[O-] + methane, C", "delta_h_kcal_per_mol": -3.4}
{"reaction": "CC(=O)N(C)CP(C)CCl + hydrogen chloride, Cl -> CC(=O)N(C)CP(C)C + chlorine, ClCl", "delta_h_kcal_per_mol": 26.4}
{"reaction": "acetic acid, CC(=O)O + CNCP(C)C -> CC(=O)N(C)CP(C)C + water, O", "delta_h_kcal_per_mol": -6.0}
{"reaction": "ethane, CC + CN(C=O)CP(C)C -> CC(=O)N(C)CP(C)C + methane, C", "delta_h_kcal_per_mol": -6.4}
{"reaction": "CC(=O)N(C)C(Cl)P(C)C + hydrogen chloride, Cl -> CC(=O)N(C)CP(C)C + chlorine, ClCl", "delta_h_kcal_per_mol": 30.9}
{"reaction": "CCCCN=O -> C=CCCN=O + hydrogen, [H][H]", "delta_h_kcal_per_mol": 30.4}
{"reaction": "propene, C=CC + CCN=O -> C=CCCN=O + methane, C", "delta_h_kcal_per_mol": -1.6}
{"reaction": "CC(O)CCN=O -> C=CCCN=O + water, O", "delta_h_kcal_per_mol": 12.7}
{"reaction": "O=NCCC1CC=CCC1 -> C=CCCN=O + 1,3-butadiene, C=CC=C", "delta_h_kcal_per_mol": 39.6}
{"reaction": "C=CCC(Cl)N=O + hydrogen chloride, Cl -> C=CCCN=O + chlorine, ClCl", "delta_h_kcal_per_mol": 28.5}
{"reaction": "CC(Br)CCN=O -> C=CCCN=O + hydrogen bromide, Br", "delta_h_kcal_per_mol": 19.6}
{"reaction": "O=NCCCCCl -> C=CCCN=O + hydrogen chloride, Cl", "delta_h_kcal_per_mol": 14.9}
{"reaction": "O=NCCCCBr -> C=CCCN=O + hydrogen bromide, Br", "delta_h_kcal_per_mol": 17.1}
{"reaction": "C=C(CCl)c1cnco1 + hydrogen chloride, Cl -> C=C(C)c1cnco1 + chlorine, ClCl", "delta_h_kcal_per_mol": 26.0}
{"reaction": "C=C(C)c1cnc([N+](=O)[O-])o1 + water, O -> C=C(C)c1cnco1 + nitric acid, O[N+](=O)[O-]", "delta_h_kcal_per_mol": 19.8}
{"reaction": "CC(C)(O)c1cnco1 -> C=C(C)c1cnco1 + water, O", "delta_h_kcal_per_mol": 8.8}
{"reaction": "CC(C)(Cl)c1cnco1 -> C=C(C)c1cnco1 + hydrogen chloride, Cl", "delta_h_kcal_per_mol": 11.9}
{"reaction": "CC(CBr)c1cnco1 -> C=C(C)c1cnco1 + hydrogen bromide, Br", "delta_h_kcal_per_mol": 11.7}
{"reaction": "CC1(c2cnco2)CC=CCC1 -> C=C(C)c1cnco1 + 1,3-butadiene, C=CC=C", "delta_h_kcal_per_mol": 36.5}
{"reaction": "propene, C=CC + Cc1cnco1 -> C=C(C)c1cnco1 + methane, C", "delta_h_kcal_per_mol": -7.7}
{"reaction": "C=C(C)c1cnc(Cl)o1 + hydrogen chloride, Cl -> C=C(C)c1cnco1 + chlorine, ClCl", "delta_h_kcal_per_mol": 26.0}
{"reaction": "CP(C)c1cnc([N+](=O)[O-])cn1 + water, O -> CP(C)c1cnccn1 + nitric acid, O[N+](=O)[O-]", "delta_h_kcal_per_mol": 26.4}
{"reaction": "CP(CCl)c1cnccn1 + hydrogen chloride, Cl -> CP(C)c1cnccn1 + chlorine, ClCl", "delta_h_kcal_per_mol": 26.7}
{"reaction": "CP(C)c1cnc(Cl)cn1 + hydrogen chloride, Cl -> CP(C)c1cnccn1 + chlorine, ClCl", "delta_h_kcal_per_mol": 30.1}
{"reaction": "CP(C)c1nccnc1Cl + hydrogen chloride, Cl -> CP(C)c1cnccn1 + chlorine, ClCl", "delta_h_kcal_per_mol": 28.3}
{"reaction": "CP(C)c1cncc([N+](=O)[O-])n1 + water, O -> CP(C)c1cnccn1 + nitric acid, O[N+](=O)[O-]", "delta_h_kcal_per_mol": 26.9}